Enthalpies of isomers of C10H21NOSi, calculated (gas phase, 298.15 K, ±1 kJ/mol)

isomer: enthalpy above the lowest of these (kJ/mol)
C=C[C@H](N/C=C/COC)[Si](C)(C)C: 4
C=C[C@H](N/C=C\COC)[Si](C)(C)C: 0